Relaxed molecules: computed positions (nm); atoms in the order of the SMILES, hydrogens last

atom x y z
C1 0.3035 0.2007 -0.1149
O2 0.2274 0.1247 -0.0208
C3 0.1085 0.0820 -0.0672
O4 0.0691 0.1054 -0.1790
C5 0.0365 0.0051 0.0353
C6 -0.0846 -0.0462 0.0080
C7 -0.1636 -0.1230 0.1008
C8 -0.2837 -0.1716 0.0661
O9 -0.3658 -0.2451 0.1444
H10 0.3248 0.1411 -0.2033
H11 0.2489 0.2899 -0.1446
H12 0.3952 0.2273 -0.0637
H13 0.0844 -0.0077 0.1313
H14 -0.1254 -0.0284 -0.0909
H15 -0.1242 -0.1414 0.2002
H16 -0.3262 -0.1553 -0.0319
H17 -0.3246 -0.2577 0.2303

SMILES: COC(=O)/C=C/C=C/O

---

atom x y z
C1 -0.2445 0.0775 -0.1652
C2 -0.1571 -0.0227 -0.1602
C3 -0.1113 -0.0838 -0.0316
C4 -0.1294 -0.2334 -0.0319
F5 -0.0972 -0.2853 0.0918
O6 0.0304 -0.0610 -0.0144
C7 0.0638 0.0540 0.0458
O8 -0.0149 0.1351 0.0871
C9 0.2135 0.0701 0.0519
C10 0.2544 0.1515 0.1716
F11 0.2341 0.0794 0.2848
F12 0.3874 0.1780 0.1643
H13 -0.2765 0.1194 -0.2595
H14 -0.2848 0.1206 -0.0747
H15 -0.1145 -0.0638 -0.2511
H16 -0.1640 -0.0397 0.0528
H17 -0.0646 -0.2799 -0.1062
H18 -0.2335 -0.2574 -0.0533
H19 0.2454 0.1221 -0.0385
H20 0.2627 -0.0267 0.0550
H21 0.2005 0.2454 0.1813

SMILES: C=C[C@@H](CF)OC(=O)CC(F)F

---

atom x y z
C1 0.1187 0.1448 -0.1151
O2 -0.0229 0.1677 -0.1086
C3 -0.1044 0.0688 -0.0737
O4 -0.2238 0.0828 -0.1335
C5 -0.0842 -0.0374 0.0077
C6 0.0218 -0.0544 0.1062
C7 0.0285 -0.1912 0.1698
O8 0.0992 0.0340 0.1403
H9 0.1542 0.2096 -0.1945
H10 0.1648 0.1688 -0.0202
H11 0.1375 0.0406 -0.1396
H12 -0.2147 0.1529 -0.1989
H13 -0.1630 -0.1111 0.0059
H14 -0.0686 -0.2183 0.2116
H15 0.0533 -0.2660 0.0945
H16 0.1036 -0.1914 0.2481

SMILES: CO/C(O)=C\C(C)=O

---

atom x y z
C1 -0.1969 0.2121 -0.0722
C2 -0.1008 0.1791 0.0139
C3 -0.1017 0.0549 0.0984
C4 0.0108 -0.0367 0.0634
N5 0.1018 -0.0687 0.1478
N6 0.1863 -0.1640 0.0883
C7 0.1726 -0.1500 -0.0576
C8 0.0270 -0.1066 -0.0694
H9 -0.2842 0.1496 -0.0853
H10 -0.1912 0.3026 -0.1308
H11 -0.0143 0.2436 0.0250
H12 -0.0921 0.0806 0.2039
H13 -0.1968 0.0029 0.0846
H14 0.2799 -0.1492 0.1227
H15 0.2383 -0.0715 -0.0965
H16 0.1951 -0.2438 -0.1075
H17 -0.0404 -0.1926 -0.0738
H18 0.0065 -0.0424 -0.1546

SMILES: C=CCC1=NNCC1

---

atom x y z
C1 -0.0871 0.3304 -0.1720
C2 0.0085 0.2278 -0.2263
O3 -0.0240 0.1379 -0.3004
N4 0.1425 0.2512 -0.1909
C5 0.2015 0.1754 -0.1069
C6 0.1423 0.0635 -0.0344
C7 0.2154 -0.0085 0.0515
C8 0.1671 -0.1263 0.1309
C9 0.0207 -0.1566 0.1152
C10 -0.0256 -0.2273 0.0041
C11 -0.1612 -0.2528 -0.0121
C12 -0.2524 -0.2081 0.0829
C13 -0.2073 -0.1376 0.1939
C14 -0.0715 -0.1119 0.2095
H15 -0.1880 0.3063 -0.2033
H16 -0.0589 0.4291 -0.2085
H17 -0.0807 0.3328 -0.0632
H18 0.3062 0.1964 -0.0862
H19 0.0385 0.0392 -0.0531
H20 0.3197 0.0183 0.0657
H21 0.2267 -0.2133 0.1019
H22 0.1901 -0.1085 0.2363
H23 0.0451 -0.2618 -0.0703
H24 -0.1955 -0.3074 -0.0988
H25 -0.3578 -0.2283 0.0705
H26 -0.2775 -0.1029 0.2683
H27 -0.0367 -0.0570 0.2961

SMILES: CC(=O)/N=C\C=C\Cc1ccccc1

---

atom x y z
C1 -0.2434 -0.0328 0.1353
C2 -0.1295 0.0681 0.1335
C3 -0.1604 0.1868 0.2238
C4 -0.1010 0.1170 -0.0093
C5 -0.0433 0.0091 -0.0971
N6 -0.1265 -0.0419 -0.1802
O7 -0.0669 -0.1465 -0.2547
Si8 0.1373 -0.0482 -0.0782
C9 0.2220 0.0718 0.0377
C10 0.1385 -0.2198 -0.0052
C11 0.2263 -0.0423 -0.2419
H12 -0.3354 0.0135 0.0993
H13 -0.2224 -0.1184 0.0713
H14 -0.2612 -0.0691 0.2366
H15 -0.0394 0.0188 0.1716
H16 -0.1798 0.1542 0.3260
H17 -0.2491 0.2395 0.1881
H18 -0.0775 0.2576 0.2258
H19 -0.1940 0.1533 -0.0536
H20 -0.0311 0.2009 -0.0049
H21 -0.1389 -0.1744 -0.3119
H22 0.1766 0.0746 0.1368
H23 0.2211 0.1732 -0.0026
H24 0.3264 0.0426 0.0500
H25 0.0878 -0.2217 0.0914
H26 0.0875 -0.2894 -0.0716
H27 0.2408 -0.2548 0.0099
H28 0.1857 -0.1150 -0.3117
H29 0.3324 -0.0631 -0.2270
H30 0.2180 0.0567 -0.2871

SMILES: CC(C)C/C(=N/O)[Si](C)(C)C